**Calculated electron affinities of radicals (gas phase, 298.15 K, machine-learned potential, ±2 kJ/mol)**

| radical | anion | electron affinity (kJ/mol) |
| --- | --- | --- |
| C#Cc1ccc2cccc(C[NH])c2c1 | C#Cc1ccc2cccc(C[NH-])c2c1 | 118.7 |
| [C]#Cc1ccc2cccc(C=C)c2c1 | [C-]#Cc1ccc2cccc(C=C)c2c1 | 316.9 |
| [C]#Cc1ccc2cccc(CN)c2c1 | [C-]#Cc1ccc2cccc(CN)c2c1 | 321.3 |